Conformers (calculated, gas phase, atoms numbered as in the SMILES, hydrogens last, ±0.4 kJ/mol):

**O=C(O[C@@H]1CCCN(C(F)F)CC1)[C@@H]1CCCN1**

{"conformer": "1", "shape": "O1-C2-O3-C4 -1°; C2-O3-C4-C5 -79°; C7-N8-C9-F10 61°; O1-C2-C14-C15 113°; hydrogen bond N18-H···O1 2.20 Å", "relative_energy_kj_per_mol": 0.00}
{"conformer": "2", "shape": "O1-C2-O3-C4 1°; C2-O3-C4-C5 -155°; C7-N8-C9-F10 -167°; O1-C2-C14-C15 118°", "relative_energy_kj_per_mol": 2.99}
{"conformer": "3", "shape": "O1-C2-O3-C4 -1°; C2-O3-C4-C5 -157°; C7-N8-C9-F10 57°; O1-C2-C14-C15 -42°", "relative_energy_kj_per_mol": 8.84}
{"conformer": "4", "shape": "O1-C2-O3-C4 2°; C2-O3-C4-C5 -82°; C7-N8-C9-F10 65°; O1-C2-C14-C15 9°", "relative_energy_kj_per_mol": 10.79}
{"conformer": "5", "shape": "O1-C2-O3-C4 2°; C2-O3-C4-C5 -158°; C7-N8-C9-F10 -68°; O1-C2-C14-C15 -2°", "relative_energy_kj_per_mol": 11.37}

**O=C(O[C@@H]1CCCN(C(F)F)CC1)[C@H]1CCCN1**

{"conformer": "1", "shape": "O1-C2-O3-C4 2°; C2-O3-C4-C5 -79°; C7-N8-C9-F10 170°; O1-C2-C14-C15 -99°; hydrogen bond N18-H···O1 2.19 Å", "relative_energy_kj_per_mol": 0.00}
{"conformer": "2", "shape": "O1-C2-O3-C4 2°; C2-O3-C4-C5 -155°; C7-N8-C9-F10 170°; O1-C2-C14-C15 -110°", "relative_energy_kj_per_mol": 2.78}
{"conformer": "3", "shape": "O1-C2-O3-C4 1°; C2-O3-C4-C5 -155°; C7-N8-C9-F10 -56°; O1-C2-C14-C15 -101°; hydrogen bond N18-H···O1 2.19 Å", "relative_energy_kj_per_mol": 3.65}
{"conformer": "4", "shape": "O1-C2-O3-C4 -4°; C2-O3-C4-C5 -76°; C7-N8-C9-F10 -78°; O1-C2-C14-C15 16°", "relative_energy_kj_per_mol": 4.97}
{"conformer": "5", "shape": "O1-C2-O3-C4 2°; C2-O3-C4-C5 -156°; C7-N8-C9-F10 57°; O1-C2-C14-C15 -106°; hydrogen bond N18-H···O1 2.19 Å", "relative_energy_kj_per_mol": 6.32}

**CC(=O)CN(C=O)Cc1ccc(N)cc1**

{"conformer": "1", "shape": "C1-C2-C4-N5 36°; C2-C4-N5-C6 -95°; C4-N5-C6-O7 3°; C4-N5-C8-C9 -72°; N5-C8-C9-C10 89°", "relative_energy_kj_per_mol": 0.00}
{"conformer": "2", "shape": "C1-C2-C4-N5 -177°; C2-C4-N5-C6 101°; C4-N5-C6-O7 3°; C4-N5-C8-C9 -59°; N5-C8-C9-C10 119°", "relative_energy_kj_per_mol": 0.89}
{"conformer": "3", "shape": "C1-C2-C4-N5 -173°; C2-C4-N5-C6 -110°; C4-N5-C6-O7 -2°; C4-N5-C8-C9 55°; N5-C8-C9-C10 -114°", "relative_energy_kj_per_mol": 1.09}
{"conformer": "4", "shape": "C1-C2-C4-N5 -178°; C2-C4-N5-C6 97°; C4-N5-C6-O7 4°; C4-N5-C8-C9 -61°; N5-C8-C9-C10 121°", "relative_energy_kj_per_mol": 1.20}
{"conformer": "5", "shape": "C1-C2-C4-N5 -39°; C2-C4-N5-C6 100°; C4-N5-C6-O7 -1°; C4-N5-C8-C9 -63°; N5-C8-C9-C10 -64°", "relative_energy_kj_per_mol": 3.90}

**C=C[C@@H](OC(=O)CCl)SC**

{"conformer": "1", "shape": "C1-C2-C3-O4 -7°; C2-C3-O4-C5 -155°; C3-O4-C5-O6 8°; O4-C5-C7-Cl8 63°; C2-C3-S9-C10 -59°", "relative_energy_kj_per_mol": 0.00}
{"conformer": "2", "shape": "C1-C2-C3-O4 -2°; C2-C3-O4-C5 -132°; C3-O4-C5-O6 -4°; O4-C5-C7-Cl8 -67°; C2-C3-S9-C10 167°", "relative_energy_kj_per_mol": 3.68}
{"conformer": "3", "shape": "C1-C2-C3-O4 119°; C2-C3-O4-C5 -107°; C3-O4-C5-O6 3°; O4-C5-C7-Cl8 70°; C2-C3-S9-C10 176°", "relative_energy_kj_per_mol": 5.00}
{"conformer": "4", "shape": "C1-C2-C3-O4 132°; C2-C3-O4-C5 -148°; C3-O4-C5-O6 5°; O4-C5-C7-Cl8 -172°; C2-C3-S9-C10 78°", "relative_energy_kj_per_mol": 8.46}
{"conformer": "5", "shape": "C1-C2-C3-O4 133°; C2-C3-O4-C5 -147°; C3-O4-C5-O6 0°; O4-C5-C7-Cl8 -73°; C2-C3-S9-C10 78°", "relative_energy_kj_per_mol": 9.80}

19
C=C[C@@H](OC(=O)CCl)SC conformer 1, 0.00 kJ/mol
C -1.91 0.08 -1.54
C -2.00 0.11 -0.21
C -0.89 -0.21 0.73
O 0.23 -0.69 -0.02
C 1.08 -1.49 0.64
O 0.90 -1.93 1.75
C 2.28 -1.81 -0.21
Cl 3.19 -0.33 -0.59
S -0.42 1.22 1.74
C 0.05 2.37 0.43
H -2.77 0.34 -2.15
H -1.00 -0.21 -2.04
H -2.92 0.41 0.27
H -1.19 -0.96 1.46
H 2.93 -2.48 0.34
H 1.98 -2.26 -1.15
H 0.37 3.28 0.93
H 0.88 1.97 -0.15
H -0.79 2.59 -0.22

19
C=C[C@@H](OC(=O)CCl)SC conformer 2, 3.68 kJ/mol
C -2.71 0.75 -0.48
C -2.13 -0.45 -0.48
C -0.69 -0.70 -0.15
O -0.04 0.56 0.10
C 1.13 0.77 -0.50
O 1.73 -0.01 -1.18
C 1.64 2.16 -0.18
Cl 0.58 3.39 -0.92
S -0.60 -1.78 1.29
C 1.14 -2.23 1.22
H -2.15 1.64 -0.24
H -3.75 0.85 -0.73
H -2.69 -1.34 -0.73
H -0.17 -1.19 -0.98
H 2.63 2.28 -0.59
H 1.63 2.33 0.89
H 1.30 -2.97 2.00
H 1.78 -1.37 1.40
H 1.39 -2.68 0.26

19
C=C[C@@H](OC(=O)CCl)SC conformer 3, 5.00 kJ/mol
C 0.90 1.68 2.43
C 0.45 0.49 2.05
C -0.31 0.29 0.79
O 0.42 -0.63 -0.06
C 1.04 -0.10 -1.12
O 1.09 1.07 -1.40
C 1.69 -1.18 -1.95
Cl 0.43 -2.15 -2.76
S -1.92 -0.42 1.14
C -2.58 -0.42 -0.54
H 0.74 2.57 1.83
H 1.45 1.81 3.36
H 0.62 -0.39 2.65
H -0.43 1.23 0.24
H 2.31 -0.72 -2.72
H 2.26 -1.85 -1.33
H -2.62 0.60 -0.93
H -1.98 -1.05 -1.19
H -3.59 -0.82 -0.48

19
C=C[C@@H](OC(=O)CCl)SC conformer 4, 8.46 kJ/mol
C 2.25 0.53 -1.43
C 1.14 1.01 -0.87
C 0.12 0.13 -0.26
O -0.22 0.65 1.03
C -0.56 -0.26 1.97
O -0.52 -1.44 1.82
C -1.00 0.49 3.20
Cl -1.27 -0.58 4.58
S -1.42 0.11 -1.23
C -0.86 -1.01 -2.53
H 2.97 1.18 -1.91
H 2.48 -0.53 -1.41
H 0.91 2.07 -0.89
H 0.47 -0.90 -0.15
H -1.93 1.02 2.98
H -0.24 1.23 3.47
H -0.63 -1.99 -2.11
H -1.68 -1.11 -3.23
H 0.00 -0.60 -3.04

**C=C/C(C[Si](C)(C)C)=N/O**

{"conformer": "1", "shape": "C1-C2-C3-C4 2°; C2-C3-C4-Si5 91°; C3-C4-Si5-C6 179°; C3-N9-O10-H25 -178°", "relative_energy_kj_per_mol": 0.00}
{"conformer": "2", "shape": "C1-C2-C3-C4 -2°; C2-C3-C4-Si5 92°; C3-C4-Si5-C6 10°; C3-N9-O10-H25 -178°", "relative_energy_kj_per_mol": 1.37}
{"conformer": "3", "shape": "C1-C2-C3-C4 -1°; C2-C3-C4-Si5 94°; C3-C4-Si5-C6 -142°; C3-N9-O10-H25 -177°", "relative_energy_kj_per_mol": 2.50}
{"conformer": "4", "shape": "C1-C2-C3-C4 -155°; C2-C3-C4-Si5 86°; C3-C4-Si5-C6 58°; C3-N9-O10-H25 -176°", "relative_energy_kj_per_mol": 11.93}
{"conformer": "5", "shape": "C1-C2-C3-C4 166°; C2-C3-C4-Si5 89°; C3-C4-Si5-C6 -60°; C3-N9-O10-H25 -179°", "relative_energy_kj_per_mol": 12.44}

**C=C/C(C[Si](C)(C)C)=N\O**

{"conformer": "1", "shape": "C1-C2-C3-C4 3°; C2-C3-C4-Si5 88°; C3-C4-Si5-C6 177°; C3-N9-O10-H25 179°", "relative_energy_kj_per_mol": 0.00}
{"conformer": "2", "shape": "C1-C2-C3-C4 2°; C2-C3-C4-Si5 89°; C3-C4-Si5-C6 63°; C3-N9-O10-H25 179°", "relative_energy_kj_per_mol": 0.10}
{"conformer": "3", "shape": "C1-C2-C3-C4 2°; C2-C3-C4-Si5 91°; C3-C4-Si5-C6 -49°; C3-N9-O10-H25 178°", "relative_energy_kj_per_mol": 0.39}
{"conformer": "4", "shape": "C1-C2-C3-C4 0°; C2-C3-C4-Si5 -180°; C3-C4-Si5-C6 -63°; C3-N9-O10-H25 -180°", "relative_energy_kj_per_mol": 0.76}